Calculated positions (Å) and forces (eV/Å, ±0.009), distorted molecules. Atoms in the order of the SMILES, hydrogens last

OCCCCCO

Energy above the relaxed shape: 4.100 eV

atom x y z Fx Fy Fz
O1 -1.021 0.192 1.993 1.722 5.318 0.998
C2 -1.737 -0.533 1.028 19.722 9.165 -7.941
C3 -0.567 -1.449 0.636 -2.642 -3.715 -5.127
C4 0.721 -0.922 -0.005 0.224 -0.397 1.041
C5 0.527 -0.038 -1.190 3.704 1.035 -1.974
C6 1.149 1.394 -1.051 -3.283 -1.089 -0.071
O7 0.260 2.038 -0.059 -0.539 -2.746 -1.859
H8 -0.433 1.034 1.519 -2.791 -3.732 1.573
H9 -2.424 -0.911 1.311 -15.459 -8.292 6.447
H10 -1.802 0.151 0.161 -1.207 -0.536 0.246
H11 -1.064 -2.058 -0.337 1.072 0.847 1.959
H12 -0.373 -2.285 1.289 0.053 0.202 0.775
H13 1.213 -0.306 0.715 0.597 0.247 0.871
H14 1.439 -1.759 -0.228 -0.995 0.625 0.252
H15 1.126 -0.385 -2.077 -0.659 -0.336 0.650
H16 -0.446 0.016 -1.522 -2.246 0.307 -0.625
H17 1.144 1.898 -2.071 0.065 -0.271 1.542
H18 2.098 1.272 -0.604 1.254 0.232 0.109
H19 0.682 2.798 0.185 1.405 3.134 1.136

CP(C)[C@@H](C=O)/C=C/c1ccco1

Energy above the relaxed shape: 0.321 eV

atom x y z Fx Fy Fz
C1 -1.527 -2.329 -0.223 -0.479 1.536 0.157
P2 0.191 -2.788 -0.063 1.325 -0.600 -0.996
C3 0.885 -2.163 -1.702 -2.653 0.029 0.426
C4 0.819 -1.459 1.095 1.303 0.769 -1.494
C5 2.278 -1.816 1.336 -1.260 -0.578 0.183
O6 3.199 -1.284 0.786 0.563 0.208 -0.120
C7 0.695 -0.078 0.574 -0.481 0.744 -0.296
C8 -0.346 0.737 0.884 1.175 -0.817 -0.425
C9 -0.523 2.049 0.343 -1.427 0.805 0.650
C10 -1.510 2.971 0.613 1.037 0.982 -1.062
C11 -1.177 4.128 -0.209 -0.117 -0.535 0.449
C12 -0.044 3.802 -0.881 -0.996 0.364 0.224
O13 0.328 2.562 -0.562 1.252 -1.277 -0.233
H14 -1.619 -1.247 -0.489 -0.091 -0.685 0.423
H15 -2.009 -2.875 -1.010 -0.145 -0.513 -0.325
H16 -2.017 -2.554 0.727 -0.170 0.169 -0.165
H17 0.451 -1.181 -1.958 0.343 -0.313 0.160
H18 0.597 -2.858 -2.489 -0.046 -0.125 0.081
H19 1.919 -2.132 -1.657 2.001 0.214 0.114
H20 0.254 -1.602 1.965 -0.766 -0.253 1.503
H21 2.380 -2.686 2.003 0.412 -0.036 0.108
H22 1.470 0.267 -0.130 -0.492 -0.214 0.475
H23 -1.102 0.403 1.580 -0.115 0.051 0.054
H24 -2.317 2.926 1.306 -0.265 -0.295 0.254
H25 -1.697 5.061 -0.279 -0.158 0.134 0.036
H26 0.533 4.286 -1.632 0.249 0.235 -0.181

COCCO/C=C/Cc1ccccc1

Energy above the relaxed shape: 11.604 eV

atom x y z Fx Fy Fz
C1 -1.471 4.086 -3.505 -6.850 4.051 -1.553
O2 -0.852 3.339 -2.674 1.151 -2.132 3.555
C3 -1.797 2.777 -1.734 2.432 -0.145 0.014
C4 -0.879 2.094 -0.763 -8.182 -6.741 -4.599
O5 -1.936 1.302 -0.075 3.600 -0.703 4.577
C6 -1.123 0.504 1.094 -21.225 4.891 -3.747
C7 -0.086 0.118 1.366 18.763 -1.741 -1.780
C8 0.462 -0.839 2.329 -6.737 -1.191 -5.092
C9 1.033 -1.946 1.799 3.136 -5.904 -5.303
C10 0.315 -2.823 0.902 3.433 -1.933 -1.472
C11 0.975 -3.907 0.155 2.609 4.874 5.952
C12 2.372 -4.142 0.632 -3.848 0.481 -1.169
C13 3.151 -3.520 1.502 -8.744 7.424 -2.108
C14 2.370 -2.213 1.739 5.176 -0.484 8.222
H15 -2.084 5.009 -3.000 0.255 -2.042 0.024
H16 -0.987 4.828 -4.013 2.721 0.621 -2.328
H17 -2.287 3.564 -4.104 1.109 0.533 0.229
H18 -2.486 2.105 -2.250 0.332 -0.238 0.022
H19 -2.425 3.430 -1.121 0.294 0.916 -0.643
H20 -0.256 2.516 -0.222 4.961 5.049 5.262
H21 -0.421 1.210 -1.091 1.626 -0.392 -2.103
H22 -1.964 0.121 1.715 0.015 0.449 -0.684
H23 0.735 0.666 0.607 -1.175 -1.711 1.862
H24 -0.372 -1.129 2.828 -2.813 -1.174 1.838
H25 0.870 -0.297 2.915 6.567 5.978 7.627
H26 -0.580 -2.450 0.608 -3.141 0.286 -0.750
H27 0.464 -4.546 -0.444 -1.137 -1.639 -1.802
H28 2.840 -4.938 0.369 1.994 -5.852 -2.643
H29 3.961 -3.771 1.969 4.621 -1.243 2.075
H30 2.885 -1.745 2.867 -0.940 -0.284 -3.487

C#CCOP(=O)(O)O

Energy above the relaxed shape: 8.177 eV

atom x y z Fx Fy Fz
C1 -2.674 -0.346 0.165 6.253 -2.998 -1.677
C2 -1.492 -0.950 -0.126 -29.037 13.052 5.082
C3 -0.422 -1.364 -0.263 18.733 -9.607 0.365
O4 0.714 -0.607 0.249 -3.889 -14.176 5.468
P5 1.047 0.699 0.206 10.401 13.159 -13.265
O6 1.224 0.912 -1.423 -1.679 0.078 4.912
O7 0.308 1.805 0.884 -3.313 1.228 2.296
O8 2.556 0.969 0.666 2.375 -0.462 -0.272
H9 -3.646 0.234 0.275 1.915 -1.267 -0.293
H10 -0.347 -2.455 0.017 0.561 0.951 0.332
H11 -0.048 -1.332 -1.165 1.099 -0.375 -5.741
H12 -0.650 1.703 0.671 0.798 0.490 0.351
H13 3.370 0.939 -0.058 -4.218 -0.075 2.443